**Computed proton affinities of CSCOC(F)(F)F (isolated molecules, 298.15 K, ±1.9 kJ/mol)**

ion formed        atom  proton affinity (kJ/mol)
C[SH+]COC(F)(F)F  S     784.1